## Bond lengths and angles (computed, isolated molecules, atoms numbered as in the SMILES, hydrogens last)

### C=C[C@H](N/C=C\c1ccccc1)C(F)F

| bond | length (Å) |
| --- | --- |
| C1=C2 | 1.330 |
| C2-C3 | 1.498 |
| C3-N4 | 1.457 |
| N4-C5 | 1.392 |
| C5=C6 | 1.345 |
| C6-C7 | 1.466 |
| C7:C8 | 1.401 |
| C8:C9 | 1.387 |
| C9:C10 | 1.392 |
| C10:C11 | 1.389 |
| C11:C12 | 1.391 |
| C3-C13 | 1.517 |
| C13-F14 | 1.352 |
| C13-F15 | 1.363 |
| C12:C7 | 1.400 |
| C1-H16 | 1.080 |
| C1-H17 | 1.082 |
| C2-H18 | 1.085 |
| C3-H19 | 1.097 |
| N4-H20 | 1.011 |
| C5-H21 | 1.081 |
| C6-H22 | 1.082 |
| C8-H23 | 1.082 |
| C9-H24 | 1.081 |
| C10-H25 | 1.081 |
| C11-H26 | 1.081 |
| C12-H27 | 1.081 |
| C13-H28 | 1.089 |

| angle | value (degrees) |
| --- | --- |
| C1-C2-C3 | 123.5 |
| C2-C3-N4 | 111.0 |
| C2-C3-C13 | 109.6 |
| N4-C3-C13 | 106.7 |
| C3-N4-C5 | 117.0 |
| N4-C5-C6 | 126.8 |
| C5-C6-C7 | 127.1 |
| C6-C7-C8 | 119.1 |
| C6-C7-C12 | 122.9 |
| C8-C7-C12 | 118.0 |
| C7-C8-C9 | 121.1 |
| C8-C9-C10 | 120.2 |
| C9-C10-C11 | 119.4 |
| C10-C11-C12 | 120.4 |

### C=C[C@H](N/C=C/c1ccccc1)OC

| bond | length (Å) |
| --- | --- |
| C1=C2 | 1.330 |
| C2-C3 | 1.502 |
| C3-N4 | 1.431 |
| N4-C5 | 1.381 |
| C5=C6 | 1.343 |
| C6-C7 | 1.462 |
| C7:C8 | 1.399 |
| C8:C9 | 1.389 |
| C9:C10 | 1.390 |
| C10:C11 | 1.392 |
| C11:C12 | 1.387 |
| C3-O13 | 1.417 |
| O13-C14 | 1.414 |
| C12:C7 | 1.401 |
| C1-H15 | 1.080 |
| C1-H16 | 1.081 |
| C2-H17 | 1.082 |
| C3-H18 | 1.099 |
| N4-H19 | 1.008 |
| C5-H20 | 1.083 |
| C6-H21 | 1.085 |
| C8-H22 | 1.082 |
| C9-H23 | 1.081 |
| C10-H24 | 1.081 |
| C11-H25 | 1.081 |
| C12-H26 | 1.082 |
| C14-H27 | 1.086 |
| C14-H28 | 1.091 |
| C14-H29 | 1.095 |

| angle | value (degrees) |
| --- | --- |
| C1-C2-C3 | 124.5 |
| C2-C3-N4 | 111.8 |
| C2-C3-O13 | 105.3 |
| N4-C3-O13 | 114.5 |
| C3-N4-C5 | 121.5 |
| N4-C5-C6 | 125.5 |
| C5-C6-C7 | 124.8 |
| C6-C7-C8 | 119.1 |
| C6-C7-C12 | 123.1 |
| C8-C7-C12 | 117.8 |
| C7-C8-C9 | 121.3 |
| C8-C9-C10 | 120.2 |
| C9-C10-C11 | 119.2 |
| C10-C11-C12 | 120.5 |

### C=C[C@H](N/C=C\c1ccccc1)OC

| bond | length (Å) |
| --- | --- |
| C1=C2 | 1.330 |
| C2-C3 | 1.502 |
| C3-N4 | 1.433 |
| N4-C5 | 1.381 |
| C5=C6 | 1.346 |
| C6-C7 | 1.465 |
| C7:C8 | 1.401 |
| C8:C9 | 1.387 |
| C9:C10 | 1.392 |
| C10:C11 | 1.390 |
| C11:C12 | 1.391 |
| C3-O13 | 1.417 |
| O13-C14 | 1.414 |
| C12:C7 | 1.401 |
| C1-H15 | 1.080 |
| C1-H16 | 1.081 |
| C2-H17 | 1.082 |
| C3-H18 | 1.099 |
| N4-H19 | 1.009 |
| C5-H20 | 1.083 |
| C6-H21 | 1.081 |
| C8-H22 | 1.082 |
| C9-H23 | 1.081 |
| C10-H24 | 1.080 |
| C11-H25 | 1.081 |
| C12-H26 | 1.082 |
| C14-H27 | 1.095 |
| C14-H28 | 1.091 |
| C14-H29 | 1.086 |

| angle | value (degrees) |
| --- | --- |
| C1-C2-C3 | 124.5 |
| C2-C3-N4 | 112.0 |
| C2-C3-O13 | 105.2 |
| N4-C3-O13 | 114.2 |
| C3-N4-C5 | 120.9 |
| N4-C5-C6 | 127.7 |
| C5-C6-C7 | 127.0 |
| C6-C7-C8 | 119.2 |
| C6-C7-C12 | 123.0 |
| C8-C7-C12 | 117.8 |
| C7-C8-C9 | 121.2 |
| C8-C9-C10 | 120.2 |
| C9-C10-C11 | 119.3 |
| C10-C11-C12 | 120.4 |

### C=C[C@H](N/C=C\c1ccccc1)[S@@](C)=O

| bond | length (Å) |
| --- | --- |
| C1=C2 | 1.331 |
| C2-C3 | 1.488 |
| C3-N4 | 1.433 |
| N4-C5 | 1.392 |
| C5=C6 | 1.343 |
| C6-C7 | 1.472 |
| C7:C8 | 1.401 |
| C8:C9 | 1.391 |
| C9:C10 | 1.391 |
| C10:C11 | 1.391 |
| C11:C12 | 1.389 |
| C3-S13 | 1.870 |
| S13-C14 | 1.793 |
| S13=O15 | 1.489 |
| C12:C7 | 1.399 |
| C1-H16 | 1.080 |
| C1-H17 | 1.082 |
| C2-H18 | 1.084 |
| C3-H19 | 1.093 |
| N4-H20 | 1.010 |
| C5-H21 | 1.083 |
| C6-H22 | 1.082 |
| C8-H23 | 1.084 |
| C9-H24 | 1.081 |
| C10-H25 | 1.081 |
| C11-H26 | 1.081 |
| C12-H27 | 1.082 |
| C14-H28 | 1.087 |
| C14-H29 | 1.090 |
| C14-H30 | 1.087 |

| angle | value (degrees) |
| --- | --- |
| C1-C2-C3 | 123.6 |
| C2-C3-N4 | 111.1 |
| C2-C3-S13 | 110.7 |
| N4-C3-S13 | 106.7 |
| C3-N4-C5 | 118.6 |
| N4-C5-C6 | 126.5 |
| C5-C6-C7 | 126.2 |
| C6-C7-C8 | 122.2 |
| C6-C7-C12 | 119.4 |
| C8-C7-C12 | 118.4 |
| C7-C8-C9 | 120.5 |
| C8-C9-C10 | 120.5 |
| C9-C10-C11 | 119.5 |
| C10-C11-C12 | 120.1 |

### C=C[C@H](N/C=C/c1ccco1)C(=C)C

| bond | length (Å) |
| --- | --- |
| C1=C2 | 1.331 |
| C2-C3 | 1.503 |
| C3-N4 | 1.455 |
| N4-C5 | 1.381 |
| C5=C6 | 1.346 |
| C6-C7 | 1.443 |
| C7:C8 | 1.363 |
| C8:C9 | 1.431 |
| C9:C10 | 1.353 |
| C10:O11 | 1.364 |
| C3-C12 | 1.520 |
| C12=C13 | 1.333 |
| C12-C14 | 1.497 |
| O11:C7 | 1.365 |
| C1-H15 | 1.082 |
| C1-H16 | 1.080 |
| C2-H17 | 1.085 |
| C3-H18 | 1.098 |
| N4-H19 | 1.006 |
| C5-H20 | 1.082 |
| C6-H21 | 1.080 |
| C8-H22 | 1.076 |
| C9-H23 | 1.075 |
| C10-H24 | 1.074 |
| C13-H25 | 1.082 |
| C13-H26 | 1.081 |
| C14-H27 | 1.090 |
| C14-H28 | 1.091 |
| C14-H29 | 1.088 |

| angle | value (degrees) |
| --- | --- |
| C1-C2-C3 | 123.4 |
| C2-C3-N4 | 108.2 |
| C2-C3-C12 | 109.6 |
| N4-C3-C12 | 111.8 |
| C3-N4-C5 | 120.6 |
| N4-C5-C6 | 126.3 |
| C5-C6-C7 | 122.7 |
| C6-C7-C8 | 131.9 |
| C6-C7-O11 | 118.4 |
| C8-C7-O11 | 109.7 |
| C7-C8-C9 | 106.6 |
| C8-C9-C10 | 106.1 |
| C9-C10-O11 | 110.6 |
| C10-O11-C7 | 107.1 |

### C=C[C@H](N/C=C\c1ccco1)C(=C)C

| bond | length (Å) |
| --- | --- |
| C1=C2 | 1.332 |
| C2-C3 | 1.505 |
| C3-N4 | 1.451 |
| N4-C5 | 1.376 |
| C5=C6 | 1.350 |
| C6-C7 | 1.439 |
| C7:C8 | 1.365 |
| C8:C9 | 1.429 |
| C9:C10 | 1.353 |
| C10:O11 | 1.365 |
| C3-C12 | 1.518 |
| C12=C13 | 1.334 |
| C12-C14 | 1.498 |
| O11:C7 | 1.372 |
| C1-H15 | 1.080 |
| C1-H16 | 1.081 |
| C2-H17 | 1.084 |
| C3-H18 | 1.098 |
| N4-H19 | 1.008 |
| C5-H20 | 1.083 |
| C6-H21 | 1.079 |
| C8-H22 | 1.075 |
| C9-H23 | 1.075 |
| C10-H24 | 1.074 |
| C13-H25 | 1.081 |
| C13-H26 | 1.082 |
| C14-H27 | 1.090 |
| C14-H28 | 1.090 |
| C14-H29 | 1.088 |

| angle | value (degrees) |
| --- | --- |
| C1-C2-C3 | 126.1 |
| C2-C3-N4 | 110.7 |
| C2-C3-C12 | 109.5 |
| N4-C3-C12 | 111.0 |
| C3-N4-C5 | 118.8 |
| N4-C5-C6 | 127.1 |
| C5-C6-C7 | 127.0 |
| C6-C7-C8 | 131.9 |
| C6-C7-O11 | 118.8 |
| C8-C7-O11 | 109.3 |
| C7-C8-C9 | 106.8 |
| C8-C9-C10 | 106.3 |
| C9-C10-O11 | 110.4 |
| C10-O11-C7 | 107.2 |